Bond strengths of COC(N)(O)CP(C)C, calculated (isolated molecules, 298.15 K, ±0.5 kcal/mol)

| bond | radicals formed | bond dissociation enthalpy (kcal/mol) |
| --- | --- | --- |
| O-H | COC(N)([O])CP(C)C + hydrogen atom, [H] | 107.4 |
| N-H | COC([NH])(O)CP(C)C + hydrogen atom, [H] | 104.3 |
| C-O | CO[C](N)CP(C)C + hydroxyl radical, [OH] | 100.0 |
| C-H | [CH2]P(C)CC(N)(O)OC + hydrogen atom, [H] | 99.0 |
| C-H | COC(N)(O)[CH]P(C)C + hydrogen atom, [H] | 97.7 |
| C-H | [CH2]OC(N)(O)CP(C)C + hydrogen atom, [H] | 97.2 |
| C-N | CO[C](O)CP(C)C + amino radical, [NH2] | 90.9 |
| C-O | methoxy radical, C[O] + CP(C)C[C](N)O | 90.2 |
| C-O | methyl radical, [CH3] + CP(C)CC(N)([O])O | 83.4 |
| C-C | CO[C](N)O + [CH2]P(C)C | 83.1 |
| C-P | COC(N)(O)C[P]C + methyl radical, [CH3] | 75.4 |
| C-P | [CH2]C(N)(O)OC + C[P]C | 74.6 |